## Conformers (computed, isolated molecules, atoms numbered as in the SMILES, hydrogens last, ±0.1 kcal/mol)

### C=C[C@@H](CF)C[C@H](N)C=C

conformer,shape,ΔE (kcal/mol)
1,C1-C2-C3-C4 114°; C2-C3-C4-F5 -179°; C2-C3-C6-C7 66°; C3-C6-C7-N8 -177°; C6-C7-N8-H20 59°,0.00
2,C1-C2-C3-C4 122°; C2-C3-C4-F5 69°; C2-C3-C6-C7 -176°; C3-C6-C7-N8 -54°; C6-C7-N8-H20 -179°,0.21
3,C1-C2-C3-C4 121°; C2-C3-C4-F5 68°; C2-C3-C6-C7 -176°; C3-C6-C7-N8 -53°; C6-C7-N8-H20 -60°,0.22
4,C1-C2-C3-C4 -125°; C2-C3-C4-F5 72°; C2-C3-C6-C7 -179°; C3-C6-C7-N8 -53°; C6-C7-N8-H20 -59°,0.94
5,C1-C2-C3-C4 119°; C2-C3-C4-F5 70°; C2-C3-C6-C7 170°; C3-C6-C7-N8 67°; C6-C7-N8-H20 166°,1.35

### N#C[C@@]1(C#C[C@H]2C[C@@H](C(=O)O[C@H]3CCCNC3)N2)CC[C@H](C=O)C1

conformer,shape,ΔE (kcal/mol)
1,C7-C8-C9-O10 124°; C8-C9-O11-C12 174°; C9-O11-C12-C13 88°; C20-C21-C22-O23 -141°; O11 on C12 equatorial,0.00
2,C7-C8-C9-O10 -18°; C8-C9-O11-C12 -177°; C9-O11-C12-C13 80°; C20-C21-C22-O23 -110°; O11 on C12 equatorial,5.12
3,C7-C8-C9-O10 -86°; C8-C9-O11-C12 -176°; C9-O11-C12-C13 157°; C20-C21-C22-O23 19°; O11 on C12 equatorial,6.10
4,C7-C8-C9-O10 129°; C8-C9-O11-C12 180°; C9-O11-C12-C13 156°; C20-C21-C22-O23 116°; O11 on C12 equatorial,6.43
5,C7-C8-C9-O10 153°; C8-C9-O11-C12 -179°; C9-O11-C12-C13 159°; C20-C21-C22-O23 114°; O11 on C12 equatorial,6.50